Tautomers (calculated, isolated molecules, 298.15 K, ±0.02 eV)

tautomer A: tautomer B | ΔH (A to B) (eV) | ΔG (A to B) (eV) | B at equilibrium (%)
CSCNC(=O)OCC(=O)O: CSCN=C(O)OCC(=O)O | 0.877 | 0.888 | <1
CSCNC(=O)OCC(=O)O: CSCNC(=O)OC=C(O)O | 1.194 | 1.183 | <1
CSCNC(=O)OCC(=O)O: CSCN=C(O)OC=C(O)O | 1.924 | 1.921 | <1
CSCNC(=O)OCC(C)=O: CSCN=C(O)OCC(C)=O | 0.871 | 0.864 | <1
CSCNC(=O)OCC(C)=O: C=C(O)COC(=O)NCSC | 0.419 | 0.460 | <1
CSCNC(=O)OCC(C)=O: CSCNC(=O)OC=C(C)O | 0.452 | 0.443 | <1
CSCNC(=O)OCC(C)=O: C=C(O)COC(O)=NCSC | 1.261 | 1.294 | <1
CSCNC(=O)OCC(C)C: CSCN=C(O)OCC(C)C | 0.801 | 0.806 | <1
CSCNC(=O)OCC(F)(F)F: CSCN=C(O)OCC(F)(F)F | 0.807 | 0.817 | <1
CSCNC(=O)OCC=O: CSCNC(=O)OC=CO | 0.334 | 0.340 | <1
CSCNC(=O)OCC=O: CSCN=C(O)OCC=O | 0.801 | 0.821 | <1
CSCNC(=O)OCC=O: CSCN=C(O)OC=CO | 1.091 | 1.125 | <1
CSCNC(=O)OCCN: CSCN=C(O)OCCN | 0.771 | 0.788 | <1